Computed proton affinities (isolated molecules, 298.15 K, from a machine-learned potential, ±0.02 eV)

Oc1cc(-c2cccs2)ccn1

| ion formed | atom | proton affinity (eV) |
| --- | --- | --- |
| Oc1cc(-c2cccs2)cc[nH+]1 | N | 9.746 |
| [OH2+]c1cc(-c2cccs2)ccn1 | O | 7.788 |

COC1CSC(C(=O)O)N1

| ion formed | atom | proton affinity (eV) |
| --- | --- | --- |
| COC1CSC(C(=O)O)[NH2+]1 | N | 9.369 |
| COC1CSC(C(O)=[OH+])N1 | O | 9.110 |
| C[OH+]C1CSC(C(=O)O)N1 | O | 9.106 |
| COC1C[SH+]C(C(=O)O)N1 | S | 8.824 |

C=CC([SiH3])OC(=O)Cc1ccc(Cl)cc1

| ion formed | atom | proton affinity (eV) |
| --- | --- | --- |
| C=CC([SiH3])OC(=[OH+])Cc1ccc(Cl)cc1 | O | 8.851 |
| C=CC([SiH3])[OH+]C(=O)Cc1ccc(Cl)cc1 | O | 8.086 |

O=C(O)C(CO)CO

| ion formed | atom | proton affinity (eV) |
| --- | --- | --- |
| OCC(CO)C(O)=[OH+] | O | 8.935 |
| O=C(O)C(CO)C[OH2+] | O | 8.896 |
| O=C([OH2+])C(CO)CO | O | 7.969 |

C=CC1CCSCS1

| ion formed | atom | proton affinity (eV) |
| --- | --- | --- |
| C=CC1CCSC[SH+]1 | S | 8.813 |
| C=CC1CC[SH+]CS1 | S | 8.738 |

Clc1ccnc(C2CC2)n1

| ion formed | atom | proton affinity (eV) |
| --- | --- | --- |
| Clc1cc[nH+]c(C2CC2)n1 | N | 9.344 |
| Clc1ccnc(C2CC2)[nH+]1 | N | 9.210 |